Calculated tautomers (isolated molecules, 298.15 K, ±0.016 eV)

tautomer A	tautomer B	ΔH (A to B) (eV)	ΔG (A to B) (eV)
NCCCCC=CO	NCCCCCC=O	-0.375	-0.386